Computed conformers (isolated molecules, atoms numbered as in the SMILES, hydrogens last, from a machine-learned potential, ±0.4 kJ/mol)

COC(F)(F)[C@]12CSC[C@H](O)[C@@H]1[C@@H](O)CN2

conformer	shape	ΔE (kJ/mol)
1	C1-O2-C3-F4 -56°; O2-C3-C6-C7 59°; C9-C10-O11-H25 -65°; C12-C13-O14-H28 -87°; C3 on C6 axial; N16 on C6 equatorial; O11 on C10 axial; C13 on C12 equatorial; hydrogen bond O11-H···O2 1.89 Å	0.00
2	C1-O2-C3-F4 -59°; O2-C3-C6-C7 -65°; C9-C10-O11-H25 -55°; C12-C13-O14-H28 -163°; C3 on C6 axial; N16 on C6 equatorial; O11 on C10 axial; C13 on C12 equatorial	3.46
3	C1-O2-C3-F4 59°; O2-C3-C6-C7 66°; C9-C10-O11-H25 -70°; C12-C13-O14-H28 -87°; C3 on C6 axial; N16 on C6 equatorial; O11 on C10 axial; C13 on C12 equatorial; hydrogen bond O11-H···O2 1.83 Å	9.85
4	C1-O2-C3-F4 -54°; O2-C3-C6-C7 58°; C9-C10-O11-H25 -58°; C12-C13-O14-H28 -155°; hydrogen bond O11-H···O2 2.04 Å	12.74
5	C1-O2-C3-F4 55°; O2-C3-C6-C7 180°; C9-C10-O11-H25 -56°; C12-C13-O14-H28 -160°; C3 on C6 axial; N16 on C6 equatorial; O11 on C10 axial; C13 on C12 equatorial	14.33

COC(F)(F)[C@H]1C[C@@H](N(C)C)CCC[C@H](N(C(C)=O)C(C)=O)C1

conformer	shape	ΔE (kJ/mol)
1	C1-O2-C3-F4 61°; O2-C3-C6-C7 -69°; C7-C8-N9-C10 -163°; C14-C15-N16-C17 -70°; C15-N16-C17-C18 177°	0.00
2	C1-O2-C3-F4 55°; O2-C3-C6-C7 174°; C7-C8-N9-C10 58°; C14-C15-N16-C17 -70°; C15-N16-C17-C18 176°	5.68
3	C1-O2-C3-F4 -56°; O2-C3-C6-C7 -62°; C7-C8-N9-C10 -167°; C14-C15-N16-C17 -64°; C15-N16-C17-C18 175°	12.87
4	C1-O2-C3-F4 59°; O2-C3-C6-C7 -66°; C7-C8-N9-C10 58°; C14-C15-N16-C17 -87°; C15-N16-C17-C18 20°	13.21
5	C1-O2-C3-F4 -58°; O2-C3-C6-C7 -61°; C7-C8-N9-C10 -68°; C14-C15-N16-C17 125°; C15-N16-C17-C18 172°	15.98

COC(F)(F)[C@H]1C[C@@H](N(C)C)CCC[C@@H](N(C(C)=O)C(C)=O)C1

conformer	shape	ΔE (kJ/mol)
1	C1-O2-C3-F4 56°; O2-C3-C6-C7 178°; C7-C8-N9-C10 -64°; C14-C15-N16-C17 73°; C15-N16-C17-C18 173°	0.00
2	C1-O2-C3-F4 57°; O2-C3-C6-C7 -64°; C7-C8-N9-C10 -55°; C14-C15-N16-C17 -112°; C15-N16-C17-C18 12°	5.56
3	C1-O2-C3-F4 -58°; O2-C3-C6-C7 54°; C7-C8-N9-C10 54°; C14-C15-N16-C17 67°; C15-N16-C17-C18 175°	5.63
4	C1-O2-C3-F4 -58°; O2-C3-C6-C7 56°; C7-C8-N9-C10 66°; C14-C15-N16-C17 -99°; C15-N16-C17-C18 173°	6.78
5	C1-O2-C3-F4 56°; O2-C3-C6-C7 58°; C7-C8-N9-C10 -57°; C14-C15-N16-C17 64°; C15-N16-C17-C18 27°	13.52